Reaction enthalpies from bond strengths, computed (gas phase, 298.15 K, bond dissociation enthalpies in kcal/mol, ±0.6 kcal/mol)

O=C(O)CNc1cccc(Cl)c1 + N (ammonia) → Nc1cccc(Cl)c1 + NCC(=O)O (glycine): ΔH 3.2 kcal/mol
  broken: C-N in O=C(O)CNc1cccc(Cl)c1 101.4, N-H in N (ammonia) 107.2
  formed: C-N in Nc1cccc(Cl)c1 104.5, N-H in NCC(=O)O (glycine) 100.9

O=C(O)CNc1cccc([N+](=O)[O-])c1 + O (water) → OO (hydrogen peroxide) + O=CCNc1cccc([N+](=O)[O-])c1: ΔH 87.8 kcal/mol
  broken: O-C in O=C(O)CNc1cccc([N+](=O)[O-])c1 111.1, O-H in O (water) 118.6
  formed: O-O in OO (hydrogen peroxide) 50.1, C-H in O=CCNc1cccc([N+](=O)[O-])c1 91.8